Calculated conformers (gas phase, atoms numbered as in the SMILES, hydrogens last, ±0.4 kJ/mol)

N[C@]12CC[C@H]1[C@@H](OC(F)(F)F)CC2:

conformer: shape | ΔE (kJ/mol)
1: H14-N1-C2-C3 171°; C5-C6-O7-C8 -85°; C6-O7-C8-F9 59° | 0.00
2: H14-N1-C2-C3 172°; C5-C6-O7-C8 -150°; C6-O7-C8-F9 63° | 1.58
3: H14-N1-C2-C3 -79°; C5-C6-O7-C8 -84°; C6-O7-C8-F9 59° | 2.50
4: H14-N1-C2-C3 -80°; C5-C6-O7-C8 -151°; C6-O7-C8-F9 -178° | 3.74
5: H14-N1-C2-C3 -63°; C5-C6-O7-C8 -149°; C6-O7-C8-F9 -57° | 5.52

N[C@]12CC[C@@H](OC(F)(F)F)[C@@H]1CC2:

1: H14-N1-C2-C3 174°; C4-C5-O6-C7 -164°; C5-O6-C7-F8 -56° | 0.00
2: H14-N1-C2-C3 176°; C4-C5-O6-C7 -89°; C5-O6-C7-F8 176° | 1.69
3: H14-N1-C2-C3 164°; C4-C5-O6-C7 -170°; C5-O6-C7-F8 61° | 4.29
4: H14-N1-C2-C3 165°; C4-C5-O6-C7 -87°; C5-O6-C7-F8 -63° | 5.93
5: H14-N1-C2-C3 -68°; C4-C5-O6-C7 89°; C5-O6-C7-F8 66° | 10.87

N[C@@]12CC[C@H]1[C@@H](OC(F)(F)F)CC2:

1: H14-N1-C2-C3 81°; C5-C6-O7-C8 -90°; C6-O7-C8-F9 56°; hydrogen bond N1-H···O7 2.28 Å | 0.00
2: H14-N1-C2-C3 -159°; C5-C6-O7-C8 -155°; C6-O7-C8-F9 -56°; hydrogen bond N1-H···O7 2.30 Å | 2.76
3: H14-N1-C2-C3 69°; C5-C6-O7-C8 -95°; C6-O7-C8-F9 -65° | 6.75
4: H14-N1-C2-C3 65°; C5-C6-O7-C8 -155°; C6-O7-C8-F9 -175° | 8.34
5: H14-N1-C2-C3 -44°; C5-C6-O7-C8 47°; C6-O7-C8-F9 -175° | 35.20

CC(C)[C@H]1CC[C@H]1CCc1cccc(CO)c1:

1: C1-C2-C4-C5 60°; C6-C7-C8-C9 -77°; C7-C8-C9-C10 176°; C8-C9-C10-C11 93°; C13-C14-C15-O16 -126° | 0.00
2: C1-C2-C4-C5 -177°; C6-C7-C8-C9 -86°; C7-C8-C9-C10 63°; C8-C9-C10-C11 -103°; C13-C14-C15-O16 129° | 2.26
3: C1-C2-C4-C5 60°; C6-C7-C8-C9 -77°; C7-C8-C9-C10 -65°; C8-C9-C10-C11 -72°; C13-C14-C15-O16 -147° | 4.12
4: C1-C2-C4-C5 61°; C6-C7-C8-C9 -78°; C7-C8-C9-C10 178°; C8-C9-C10-C11 84°; C13-C14-C15-O16 178° | 4.30
5: C1-C2-C4-C5 62°; C6-C7-C8-C9 -62°; C7-C8-C9-C10 -65°; C8-C9-C10-C11 -76°; C13-C14-C15-O16 46° | 7.10